## Conformers of C[C@H]1C[C@H]1CCc1cnc(C(F)(F)F)cn1, calculated (isolated molecules, atoms numbered as in the SMILES, hydrogens last, ±0.4 kJ/mol)

| conformer | shape | relative energy (kJ/mol) |
| --- | --- | --- |
| 1 | C3-C4-C5-C6 165°; C4-C5-C6-C7 -66°; C5-C6-C7-C8 94°; N9-C10-C11-F12 58° | 0.0 |
| 2 | C3-C4-C5-C6 -88°; C4-C5-C6-C7 63°; C5-C6-C7-C8 -107°; N9-C10-C11-F12 -60° | 2.0 |
| 3 | C3-C4-C5-C6 149°; C4-C5-C6-C7 61°; C5-C6-C7-C8 -100°; N9-C10-C11-F12 60° | 3.5 |
| 4 | C3-C4-C5-C6 155°; C4-C5-C6-C7 -179°; C5-C6-C7-C8 -94°; N9-C10-C11-F12 -60° | 4.4 |
| 5 | C3-C4-C5-C6 -83°; C4-C5-C6-C7 178°; C5-C6-C7-C8 105°; N9-C10-C11-F12 58° | 4.8 |